Deprotonation enthalpies, calculated (gas phase, 298.15 K, ±2 kJ/mol)

CCC(=O)N(C)CN

ion formed: atom, deprotonation enthalpy (kJ/mol)
- C[CH-]C(=O)N(C)CN: C, 1558
- CCC(=O)N(C)C[NH-]: N, 1589

CCC(=O)N(C)CS

- CCC(=O)N(C)C[S-]: S, 1433
- C[CH-]C(=O)N(C)CS: C, 1543

CCCC(=O)N(C)CF

- CC[CH-]C(=O)N(C)CF: C, 1542

CCCC(=O)N(C)CN

- CC[CH-]C(=O)N(C)CN: C, 1561
- CCCC(=O)N(C)C[NH-]: N, 1588

CCCC(=O)N(C)CO

- CCCC(=O)N(C)C[O-]: O, 1508
- CC[CH-]C(=O)N(C)CO: C, 1534

CCCC(=O)N(C)CS

- CCCC(=O)N(C)C[S-]: S, 1433
- CC[CH-]C(=O)N(C)CS: C, 1535

CCCN(C)C(=O)CC

- C[CH-]C(=O)N(C)CCC: C, 1575

CCCN(C)C(=O)CN

- CCCN(C)C(=O)[CH-]N: C, 1567
- CCCN(C)C(=O)C[NH-]: N, 1619